Bonds broken and formed, calculated (isolated molecules, 298.15 K, bond dissociation enthalpies in kcal/mol, ±0.5 kcal/mol):

COCC(=O)Nc1cccc([N+](=O)[O-])c1 + Cl (hydrogen chloride) → COCC(=O)Nc1cc(Cl)cc([N+](=O)[O-])c1 + [H][H] (hydrogen): ΔH 16.2 kcal/mol
  broken: C-H in COCC(=O)Nc1cccc([N+](=O)[O-])c1 113.4, Cl-H in Cl (hydrogen chloride) 103.0
  formed: C-Cl in COCC(=O)Nc1cc(Cl)cc([N+](=O)[O-])c1 96.1, H-H in [H][H] (hydrogen) 104.1

NCc1n[nH]nc1NN + ClCl (chlorine) → NNc1n[nH]nc1C(N)Cl + Cl (hydrogen chloride): ΔH -32.5 kcal/mol
  broken: C-H in NCc1n[nH]nc1NN 87.8, Cl-Cl in ClCl (chlorine) 57.8
  formed: C-Cl in NNc1n[nH]nc1C(N)Cl 75.1, H-Cl in Cl (hydrogen chloride) 103.0

Fc1c[nH]nn1 + [H][H] (hydrogen) → F (hydrogen fluoride) + c1c[nH]nn1: ΔH -23.2 kcal/mol
  broken: F-C in Fc1c[nH]nn1 129.0, H-H in [H][H] (hydrogen) 104.1
  formed: F-H in F (hydrogen fluoride) 136.3, C-H in c1c[nH]nn1 120.0